# Calculated bond dissociation enthalpy by substituent (gas phase, 298.15 K, ±0.5 kcal/mol)

substituent	molecule	product	bond dissociation enthalpy (kcal/mol)
2-furyl	NC(=S)Cc1ccco1	NC(=S)[CH]c1ccco1 + [H]	78.4
amino	NCC(N)=S	N[CH]C(N)=S + [H]	80.2
propynyl	CC#CCC(N)=S	CC#C[CH]C(N)=S + [H]	81.1
hydroxy	NC(=S)CO	NC(=S)[CH]O + [H]	82.9
4-cyanophenyl	N#Cc1ccc(CC(N)=S)cc1	N#Cc1ccc([CH]C(N)=S)cc1 + [H]	84.2
4-chlorophenyl	NC(=S)Cc1ccc(Cl)cc1	NC(=S)[CH]c1ccc(Cl)cc1 + [H]	84.3
phenyl	NC(=S)Cc1ccccc1	NC(=S)[CH]c1ccccc1 + [H]	84.6
phenoxy	NC(=S)COc1ccccc1	NC(=S)[CH]Oc1ccccc1 + [H]	84.7
4-pyridyl	NC(=S)Cc1ccncc1	NC(=S)[CH]c1ccncc1 + [H]	85.1
dihydroxyboryl	NC(=S)CB(O)O	NC(=S)[CH]B(O)O + [H]	89.1
methylsulfinyl	CS(=O)CC(N)=S	CS(=O)[CH]C(N)=S + [H]	92.3
methylsulfonyl	CS(=O)(=O)CC(N)=S	CS(=O)(=O)[CH]C(N)=S + [H]	93.0

substituent	molecule	product	bond dissociation enthalpy (kcal/mol)
ethynyl	C#Cc1nc2ccc(SC)cc2[nH]1	C#Cc1nc2ccc(SC)[c]c2[nH]1 + [H]	112.7
cyano	CSc1ccc2nc(C#N)[nH]c2c1	CSc1[c]c2[nH]c(C#N)nc2cc1 + [H]	112.8
carbamoyl	CSc1ccc2nc(C(N)=O)[nH]c2c1	CSc1[c]c2[nH]c(C(N)=O)nc2cc1 + [H]	112.8
bromo	CSc1ccc2nc(Br)[nH]c2c1	CSc1[c]c2[nH]c(Br)nc2cc1 + [H]	113.0
hydroxymethyl	CSc1ccc2nc(CO)[nH]c2c1	CSc1[c]c2[nH]c(CO)nc2cc1 + [H]	113.1
acetamido	CSc1ccc2nc(NC(C)=O)[nH]c2c1	CSc1[c]c2[nH]c(NC(C)=O)nc2cc1 + [H]	113.2
methylsulfonyl	CSc1ccc2nc(S(C)(=O)=O)[nH]c2c1	CSc1[c]c2[nH]c(S(C)(=O)=O)nc2cc1 + [H]	113.7
dimethylamino	CSc1ccc2nc(N(C)C)[nH]c2c1	CSc1[c]c2[nH]c(N(C)C)nc2cc1 + [H]	113.9
amino	CSc1ccc2nc(N)[nH]c2c1	CSc1[c]c2[nH]c(N)nc2cc1 + [H]	114.1
H	CSc1ccc2nc[nH]c2c1	CSc1[c]c2[nH]cnc2cc1 + [H]	114.1
phenyl	CSc1ccc2nc(-c3ccccc3)[nH]c2c1	CSc1[c]c2[nH]c(-c3ccccc3)nc2cc1 + [H]	114.1
vinyl	C=Cc1nc2ccc(SC)cc2[nH]1	C=Cc1nc2ccc(SC)[c]c2[nH]1 + [H]	114.2